**Bond dissociation enthalpies, computed (isolated molecules, 298.15 K, machine-learned potential, ±0.02 eV)**

O=C(O)CC1C=CC=CC=C1:

bond: radicals formed | bond dissociation enthalpy (eV)
- C-C: [CH2]C(=O)O + [CH]1C=CC=CC=C1 | 2.585
- C-H: O=C(O)C[C]1C=CC=CC=C1 + [H] | 3.224
- C-C: O=[C]O + [CH2]C1C=CC=CC=C1 | 4.023
- C-H: O=C(O)[CH]C1C=CC=CC=C1 + [H] | 4.130
- C-H: O=C(O)CC1C=[C]C=CC=C1 + [H] | 4.630
- C-H: O=C(O)CC1C=C[C]=CC=C1 + [H] | 4.695
- C-H: O=C(O)CC1[C]=CC=CC=C1 + [H] | 4.698
- C-O: O=[C]CC1C=CC=CC=C1 + [OH] | 4.735
- O-H: [O]C(=O)CC1C=CC=CC=C1 + [H] | 4.748

O=CC1C=CC=CC=C1:

- C-C: [CH]=O + [CH]1C=CC=CC=C1 | 2.468
- C-H: O=C[C]1C=CC=CC=C1 + [H] | 2.870
- C-H: O=[C]C1C=CC=CC=C1 + [H] | 3.902
- C-H: O=CC1C=[C]C=CC=C1 + [H] | 4.658
- C-H: O=CC1C=C[C]=CC=C1 + [H] | 4.701
- C-H: O=CC1[C]=CC=CC=C1 + [H] | 4.760

O=[N+]([O-])c1ccc(C2C=CC=CC=C2)cc1:

- C-H: O=[N+]([O-])c1ccc([C]2C=CC=CC=C2)cc1 + [H] | 3.082
- C-C: O=[N+]([O-])c1cc[c]cc1 + [CH]1C=CC=CC=C1 | 3.370
- C-N: O=[N+][O-] + [c]1ccc(C2C=CC=CC=C2)cc1 | 3.384
- C-H: O=[N+]([O-])c1ccc(C2C=[C]C=CC=C2)cc1 + [H] | 4.661
- C-H: O=[N+]([O-])c1ccc(C2C=C[C]=CC=C2)cc1 + [H] | 4.701
- C-H: O=[N+]([O-])c1ccc(C2[C]=CC=CC=C2)cc1 + [H] | 4.764
- C-H: O=[N+]([O-])c1c[c]c(C2C=CC=CC=C2)cc1 + [H] | 4.923
- C-H: O=[N+]([O-])c1[c]cc(C2C=CC=CC=C2)cc1 + [H] | 5.003